# Calculated enthalpies of isomers (isolated molecules, 298.15 K)

## C5H9NOS (±0.4 kcal/mol)

isomer: ΔH relative to the lowest isomer listed (kcal/mol)
- COC/N=C/C=C\S: 44.8
- CS/C=C\[C@H](N)C=O: 32.2
- C=C(C)/C(CS)=N/O: 53.6
- CS/C=C\NC(C)=O: 8.8
- C/N=C(\CS)C(C)=O: 23.0
- N[C@H]1CC[C@@H](S)C1=O: 10.2
- C=C[C@H](OC=N)SC: 36.5
- CS[C@H]1CNC(=O)C1: 0.0

## C6H5F3O3 (±0.2 kcal/mol)

- O=C(O)/C=C/C=C/OC(F)(F)F: 0.0
- O=C(O)/C=C\C=C\OC(F)(F)F: 1.1
- O=C(O)/C=C\C=C/OC(F)(F)F: 1.0
- O=C(O)/C=C/C=C\OC(F)(F)F: 0.3

## C7H11NO3 (±0.5 kcal/mol)

- O=[N+]([O-])CO/C=C/C1CCC1: 80.7
- C=C(C)C/C(CC(=O)O)=N/O: 8.2
- CO/C(CC=O)=N/CC(C)=O: 0.0

## C7H11BrO2 (±0.2 kcal/mol)

- COC(=O)[C@H]1CC[C@H](Br)C1: 0.0
- COC(=O)[C@H]1CC[C@@H](Br)C1: 0.9